# Reaction thermochemistry (computed, gas phase, 298.15 K, machine-learned potential, ±3 kJ/mol)

| reaction | heat of reaction (kJ/mol) |
| --- | --- |
| COCC1CCCO1 + chlorine, ClCl ⇌ COCC1CC(Cl)CO1 + hydrogen chloride, Cl | -128.2 |
| COCC1CCCO1 + methane, C ⇌ CC1CCCO1 + dimethyl ether, COC | 19.3 |
| COCC1CCCO1 + chlorine, ClCl ⇌ COC(Cl)C1CCCO1 + hydrogen chloride, Cl | -147.7 |